Isomers, computed (gas phase, 298.15 K, from a machine-learned potential, ±0.2 kcal/mol)

**C9H14BNO3S2**

isomer: ΔH relative to the lowest isomer listed (kcal/mol)
- C[C@H]1CCSC[C@H]1Sc1conc1B(O)O: 0.9
- C[C@H]1CCSC[C@@H]1Sc1conc1B(O)O: 0.0

**C3H9NO2**

- C[C@H](O)[C@H](N)O: 0.4
- C[C@H](O)[C@@H](N)O: 0.0

**C11H8N2O3**

- N#C/C=C/[C@H](C=O)c1ccc([N+](=O)[O-])cc1: 1.5
- N#C/C=C\[C@H](C=O)c1ccc([N+](=O)[O-])cc1: 0.0

**C13H16O**

- COC/C=C\c1cccc(C2CC2)c1: 2.0
- COC/C=C/c1cccc(C2CC2)c1: 0.0